## Reaction thermochemistry, calculated (gas phase, 298.15 K, ±0.8 kcal/mol)

reaction: ΔH (kcal/mol), Gibbs energy of reaction (kcal/mol)
- COC(=O)c1cc(C(C)(O)O)[nH]n1 = COC(=O)c1cc(C(C)=O)[nH]n1 + O (water): 2.0, -10.0
- COC(=O)c1cc(C(C)(O)C#N)[nH]n1 = COC(=O)c1cc(C(C)=O)[nH]n1 + C#N (hydrogen cyanide): 4.4, -7.2
- COC(=O)c1n[nH]c(C(C)=O)c1[N+](=O)[O-] + O (water) = COC(=O)c1cc(C(C)=O)[nH]n1 + O[N+](=O)[O-] (nitric acid): 18.7, 17.1
- COC(=O)c1cc(C(=O)CCl)[nH]n1 + Cl (hydrogen chloride) = COC(=O)c1cc(C(C)=O)[nH]n1 + ClCl (chlorine): 23.1, 22.2
- COC(=O)c1n[nH]c(C(C)=O)c1Cl + Cl (hydrogen chloride) = COC(=O)c1cc(C(C)=O)[nH]n1 + ClCl (chlorine): 23.3, 22.2
- COC(=O)c1cc(C(C)O)[nH]n1 = COC(=O)c1cc(C(C)=O)[nH]n1 + [H][H] (hydrogen): 11.2, 2.0
- CN=C(C)c1cc(C(=O)OC)n[nH]1 + O (water) = COC(=O)c1cc(C(C)=O)[nH]n1 + CN (methylamine): 2.1, 1.1
- CC(=O)c1cc(C(=O)O)n[nH]1 + CO (methanol) = COC(=O)c1cc(C(C)=O)[nH]n1 + O (water): -4.6, -3.6
- COC(=O)c1n[nH]c(C(C)C)c1[N+](=O)[O-] + O (water) = COC(=O)c1cc(C(C)C)[nH]n1 + O[N+](=O)[O-] (nitric acid): 23.7, 22.0
- CCC (propane) + COC(=O)c1cc(C)[nH]n1 = COC(=O)c1cc(C(C)C)[nH]n1 + C (methane): -3.9, -1.4
- COC(=O)c1cc(C(C)(C)Cl)[nH]n1 + Cl (hydrogen chloride) = COC(=O)c1cc(C(C)C)[nH]n1 + ClCl (chlorine): 31.7, 30.6
- CC (ethane) + CCc1cc(C(=O)OC)n[nH]1 = COC(=O)c1cc(C(C)C)[nH]n1 + C (methane): -4.3, -3.0
- CC(C)c1cc(C(=O)O)n[nH]1 + CO (methanol) = COC(=O)c1cc(C(C)C)[nH]n1 + O (water): -4.0, -2.9
- COC(=O)c1cc(C(C)CCl)[nH]n1 + Cl (hydrogen chloride) = COC(=O)c1cc(C(C)C)[nH]n1 + ClCl (chlorine): 28.9, 28.0
- COC(=O)c1n[nH]c(C(C)C)c1Cl + Cl (hydrogen chloride) = COC(=O)c1cc(C(C)C)[nH]n1 + ClCl (chlorine): 24.3, 23.9
- COC(=O)c1[nH]nc(C(F)(F)F)c1Cl + Cl (hydrogen chloride) = COC(=O)c1cc(C(F)(F)F)n[nH]1 + ClCl (chlorine): 22.7, 22.0
- COC(=O)c1[nH]nc(C(F)(F)F)c1[N+](=O)[O-] + O (water) = COC(=O)c1cc(C(F)(F)F)n[nH]1 + O[N+](=O)[O-] (nitric acid): 17.0, 15.6
- CO (methanol) + O=C(O)c1cc(C(F)(F)F)n[nH]1 = COC(=O)c1cc(C(F)(F)F)n[nH]1 + O (water): -5.5, -4.4
- O=C(OCCl)c1cc(C(F)(F)F)n[nH]1 + Cl (hydrogen chloride) = COC(=O)c1cc(C(F)(F)F)n[nH]1 + ClCl (chlorine): 27.1, 26.3
- COC(=O)c1cc(C)n[nH]1 + FC(F)F (fluoroform) = COC(=O)c1cc(C(F)(F)F)n[nH]1 + C (methane): -1.8, 0.6
- COC=O (methyl formate) + Cc1cc(C(F)(F)F)n[nH]1 = COC(=O)c1cc(C(F)(F)F)n[nH]1 + C (methane): -8.1, -5.3
- COC(=O)c1cc(C)n[nH]1 + NC=O (formamide) = COC(=O)c1cc(C(N)=O)n[nH]1 + C (methane): -9.6, -6.8
- CO (methanol) + NC(=O)c1cc(C(=O)O)[nH]n1 = COC(=O)c1cc(C(N)=O)n[nH]1 + O (water): -5.4, -4.3
- COC(=O)c1[nH]nc(C(N)=O)c1Cl + Cl (hydrogen chloride) = COC(=O)c1cc(C(N)=O)n[nH]1 + ClCl (chlorine): 21.8, 21.2
- COC(=O)c1cc(C(=O)O)n[nH]1 + N (ammonia) = COC(=O)c1cc(C(N)=O)n[nH]1 + O (water): -4.6, -5.1
- COC(=O)c1[nH]nc(C(N)=O)c1[N+](=O)[O-] + O (water) = COC(=O)c1cc(C(N)=O)n[nH]1 + O[N+](=O)[O-] (nitric acid): 17.6, 16.5
- NC(=O)c1cc(C(=O)OCCl)[nH]n1 + Cl (hydrogen chloride) = COC(=O)c1cc(C(N)=O)n[nH]1 + ClCl (chlorine): 27.3, 26.4
- COC=O (methyl formate) + Cc1cc(C(N)=O)n[nH]1 = COC(=O)c1cc(C(N)=O)n[nH]1 + C (methane): -8.6, -5.7
- COC(=O)c1[nH]nc(C)c1[N+](=O)[O-] + O (water) = COC(=O)c1cc(C)n[nH]1 + O[N+](=O)[O-] (nitric acid): 23.0, 21.1
- COC(=O)c1[nH]nc(C)c1Cl + Cl (hydrogen chloride) = COC(=O)c1cc(C)n[nH]1 + ClCl (chlorine): 25.8, 25.1
- COC(=O)c1cc(CCl)n[nH]1 + Cl (hydrogen chloride) = COC(=O)c1cc(C)n[nH]1 + ClCl (chlorine): 26.4, 25.5
- CO (methanol) + O=C(O)c1cc(C2CC2)[nH]n1 = COC(=O)c1cc(C2CC2)[nH]n1 + O (water): -3.9, -2.9
- CCCc1cc(C(=O)OC)n[nH]1 = COC(=O)c1cc(C2CC2)[nH]n1 + [H][H] (hydrogen): 36.3, 28.3
- COC(=O)c1cc(C2(Cl)CC2)[nH]n1 + Cl (hydrogen chloride) = COC(=O)c1cc(C2CC2)[nH]n1 + ClCl (chlorine): 28.5, 27.5
- COC=O (methyl formate) + Cc1cc(C2CC2)[nH]n1 = COC(=O)c1cc(C2CC2)[nH]n1 + C (methane): -7.1, -4.5
- COC(=O)c1cc(C(C)C)[nH]n1 = COC(=O)c1cc(C2CC2)[nH]n1 + [H][H] (hydrogen): 37.4, 29.3
- COC(=O)c1n[nH]c(C2CC2)c1Cl + Cl (hydrogen chloride) = COC(=O)c1cc(C2CC2)[nH]n1 + ClCl (chlorine): 24.3, 23.8
- COC(=O)c1n[nH]c(C2CC2)c1[N+](=O)[O-] + O (water) = COC(=O)c1cc(C2CC2)[nH]n1 + O[N+](=O)[O-] (nitric acid): 23.0, 21.5
- O=C(OCCl)c1cc(C2CC2)[nH]n1 + Cl (hydrogen chloride) = COC(=O)c1cc(C2CC2)[nH]n1 + ClCl (chlorine): 28.4, 27.5
- CO (methanol) + O=C(O)c1cc(F)n[nH]1 = COC(=O)c1cc(F)n[nH]1 + O (water): -5.4, -4.3
- COC(=O)c1[nH]nc(F)c1[N+](=O)[O-] + O (water) = COC(=O)c1cc(F)n[nH]1 + O[N+](=O)[O-] (nitric acid): 17.9, 16.6
- COC(=O)c1[nH]nc(F)c1Cl + Cl (hydrogen chloride) = COC(=O)c1cc(F)n[nH]1 + ClCl (chlorine): 22.8, 22.4
- COC=O (methyl formate) + Cc1cc(F)n[nH]1 = COC(=O)c1cc(F)n[nH]1 + C (methane): -8.4, -5.6
- O=C(OCCl)c1cc(F)n[nH]1 + Cl (hydrogen chloride) = COC(=O)c1cc(F)n[nH]1 + ClCl (chlorine): 27.3, 26.6
- COC=O (methyl formate) + Cc1cc(N(C)C)n[nH]1 = COC(=O)c1cc(N(C)C)n[nH]1 + C (methane): -9.5, -6.6
- COC(=O)c1cc(N(C)CCl)n[nH]1 + Cl (hydrogen chloride) = COC(=O)c1cc(N(C)C)n[nH]1 + ClCl (chlorine): 33.2, 32.5
- CN(C)c1cc(C(=O)O)[nH]n1 + CO (methanol) = COC(=O)c1cc(N(C)C)n[nH]1 + O (water): -5.1, -3.9
- COC(=O)c1[nH]nc(N(C)C)c1[N+](=O)[O-] + O (water) = COC(=O)c1cc(N(C)C)n[nH]1 + O[N+](=O)[O-] (nitric acid): 20.4, 18.9
- CN(C)c1cc(C(=O)OCCl)[nH]n1 + Cl (hydrogen chloride) = COC(=O)c1cc(N(C)C)n[nH]1 + ClCl (chlorine): 27.8, 27.0
- COC(=O)c1[nH]nc(N(C)C)c1Cl + Cl (hydrogen chloride) = COC(=O)c1cc(N(C)C)n[nH]1 + ClCl (chlorine): 23.7, 22.9
- CC(=O)O (acetic acid) + COC(=O)c1cc(O)[nH]n1 = COC(=O)c1cc(OC(C)=O)[nH]n1 + O (water): 1.1, 2.9
- CC(=O)Oc1cc(C(=O)O)n[nH]1 + CO (methanol) = COC(=O)c1cc(OC(C)=O)[nH]n1 + O (water): -3.8, -2.8
- COC(=O)c1n[nH]c(OC(C)=O)c1Cl + Cl (hydrogen chloride) = COC(=O)c1cc(OC(C)=O)[nH]n1 + ClCl (chlorine): 22.9, 22.3
- CC (ethane) + COC(=O)c1cc(OC=O)[nH]n1 = COC(=O)c1cc(OC(C)=O)[nH]n1 + C (methane): -11.0, -10.7
- COC(=O)c1n[nH]c(OC(C)=O)c1[N+](=O)[O-] + O (water) = COC(=O)c1cc(OC(C)=O)[nH]n1 + O[N+](=O)[O-] (nitric acid): 20.1, 18.6
- COC(=O)c1cc(OC(=O)CCl)[nH]n1 + Cl (hydrogen chloride) = COC(=O)c1cc(OC(C)=O)[nH]n1 + ClCl (chlorine): 21.7, 20.8
- CC(=O)Oc1cc(C(=O)OCCl)n[nH]1 + Cl (hydrogen chloride) = COC(=O)c1cc(OC(C)=O)[nH]n1 + ClCl (chlorine): 28.2, 27.3
- CC(=O)Oc1cc(C(=O)O)[nH]n1 + CO (methanol) = COC(=O)c1cc(OC(C)=O)n[nH]1 + O (water): -5.3, -4.2
- COC(=O)c1cc(OC(=O)CCl)n[nH]1 + Cl (hydrogen chloride) = COC(=O)c1cc(OC(C)=O)n[nH]1 + ClCl (chlorine): 22.5, 21.7
- COC(=O)c1[nH]nc(OC(C)=O)c1Cl + Cl (hydrogen chloride) = COC(=O)c1cc(OC(C)=O)n[nH]1 + ClCl (chlorine): 24.0, 23.4
- CC(=O)Oc1cc(C(=O)OCCl)[nH]n1 + Cl (hydrogen chloride) = COC(=O)c1cc(OC(C)=O)n[nH]1 + ClCl (chlorine): 27.5, 26.7
- CC(=O)Oc1cc(C)[nH]n1 + COC=O (methyl formate) = COC(=O)c1cc(OC(C)=O)n[nH]1 + C (methane): -8.9, -6.0
- CC(=O)O (acetic acid) + COC(=O)c1cc(O)n[nH]1 = COC(=O)c1cc(OC(C)=O)n[nH]1 + O (water): 4.0, 5.3
- COC(=O)c1[nH]nc(OC(C)=O)c1[N+](=O)[O-] + O (water) = COC(=O)c1cc(OC(C)=O)n[nH]1 + O[N+](=O)[O-] (nitric acid): 20.8, 19.0
- COC(=O)c1cc(P(C)CCl)[nH]n1 + Cl (hydrogen chloride) = COC(=O)c1cc(P(C)C)[nH]n1 + ClCl (chlorine): 26.1, 25.1
- COC=O (methyl formate) + Cc1cc(P(C)C)[nH]n1 = COC(=O)c1cc(P(C)C)[nH]n1 + C (methane): -6.9, -4.0
- COC(=O)c1n[nH]c(P(C)C)c1Cl + Cl (hydrogen chloride) = COC(=O)c1cc(P(C)C)[nH]n1 + ClCl (chlorine): 24.6, 23.8
- CP(C)c1cc(C(=O)OCCl)n[nH]1 + Cl (hydrogen chloride) = COC(=O)c1cc(P(C)C)[nH]n1 + ClCl (chlorine): 28.3, 27.4
- CO (methanol) + CP(C)c1cc(C(=O)O)n[nH]1 = COC(=O)c1cc(P(C)C)[nH]n1 + O (water): -4.0, -3.0
- COC(=O)c1n[nH]c(P(C)C)c1[N+](=O)[O-] + O (water) = COC(=O)c1cc(P(C)C)[nH]n1 + O[N+](=O)[O-] (nitric acid): 22.4, 20.4
- COC(=O)c1cc([N+](=O)[O-])n[nH]1 + O (water) = COC(=O)c1ccn[nH]1 + O[N+](=O)[O-] (nitric acid): 25.2, 24.0
- COC=O (methyl formate) + Cc1ccn[nH]1 = COC(=O)c1ccn[nH]1 + C (methane): -9.4, -6.6
- COC(=O)c1[nH]ncc1Cl + Cl (hydrogen chloride) = COC(=O)c1ccn[nH]1 + ClCl (chlorine): 24.4, 24.0
- O=C(OCCl)c1ccn[nH]1 + Cl (hydrogen chloride) = COC(=O)c1ccn[nH]1 + ClCl (chlorine): 27.6, 27.0
- COC(=O)c1cc(Cl)n[nH]1 + Cl (hydrogen chloride) = COC(=O)c1ccn[nH]1 + ClCl (chlorine): 27.0, 26.5
- COC(=O)c1[nH]ncc1[N+](=O)[O-] + O (water) = COC(=O)c1ccn[nH]1 + O[N+](=O)[O-] (nitric acid): 21.4, 20.1
- CO (methanol) + O=C(O)c1ccn[nH]1 = COC(=O)c1ccn[nH]1 + O (water): -5.2, -4.1